**Bond dissociation enthalpies (computed, gas phase, 298.15 K, from a machine-learned potential, ±0.5 kcal/mol)**

**CSC=CCC=O**

bond	radicals formed	bond dissociation enthalpy (kcal/mol)
C-H	CSC=[C]CC=O + hydrogen atom, [H]	109.3
C-H	CS[C]=CCC=O + hydrogen atom, [H]	104.1
C-C	[CH]=CSC + [CH2]C=O	94.7
C-H	[CH2]SC=CCC=O + hydrogen atom, [H]	94.5
C-H	CSC=CC[C]=O + hydrogen atom, [H]	89.6
C-S	C[S] + [CH]=CCC=O	86.0
C-H	CSC=C[CH]C=O + hydrogen atom, [H]	75.6
C-S	methyl radical, [CH3] + O=CCC=C[S]	67.1
C-C	[CH2]C=CSC + formyl radical, [CH]=O	66.0

**CSC=CCF**

bond	radicals formed	bond dissociation enthalpy (kcal/mol)
C-H	CSC=[C]CF + hydrogen atom, [H]	110.0
C-H	CS[C]=CCF + hydrogen atom, [H]	103.4
C-C	[CH]=CSC + [CH2]F	102.5
C-H	[CH2]SC=CCF + hydrogen atom, [H]	94.3
C-F	[CH2]C=CSC + fluorine atom, [F]	94.0
C-S	C[S] + [CH]=CCF	85.6
C-H	CSC=C[CH]F + hydrogen atom, [H]	81.7
C-S	methyl radical, [CH3] + FCC=C[S]	67.5

**CSC=CCNC(C)=O**

bond	radicals formed	bond dissociation enthalpy (kcal/mol)
C-H	CSC=[C]CNC(C)=O + hydrogen atom, [H]	109.5
N-H	CSC=CC[N]C(C)=O + hydrogen atom, [H]	107.6
C-H	CS[C]=CCNC(C)=O + hydrogen atom, [H]	103.0
C-H	[CH2]C(=O)NCC=CSC + hydrogen atom, [H]	98.5
C-N	CSC=CC[NH] + acetyl radical, C[C]=O	96.0
C-C	[CH]=CSC + [CH2]NC(C)=O	94.6
C-H	[CH2]SC=CCNC(C)=O + hydrogen atom, [H]	93.9
C-C	CSC=CCN[C]=O + methyl radical, [CH3]	88.0
C-S	C[S] + [CH]=CCNC(C)=O	85.0
C-H	CSC=C[CH]NC(C)=O + hydrogen atom, [H]	77.8
C-N	[CH2]C=CSC + CC([NH])=O	77.4
C-S	methyl radical, [CH3] + CC(=O)NCC=C[S]	66.6

**CSC=CC[N+](=O)[O-]**

bond	radicals formed	bond dissociation enthalpy (kcal/mol)
C-H	CSC=[C]C[N+](=O)[O-] + hydrogen atom, [H]	111.4
C-H	CS[C]=CC[N+](=O)[O-] + hydrogen atom, [H]	103.3
C-C	[CH]=CSC + [CH2][N+](=O)[O-]	101.2
C-H	[CH2]SC=CC[N+](=O)[O-] + hydrogen atom, [H]	94.8
C-S	C[S] + [CH]=CC[N+](=O)[O-]	85.9
C-H	CSC=C[CH][N+](=O)[O-] + hydrogen atom, [H]	79.6
C-S	methyl radical, [CH3] + O=[N+]([O-])CC=C[S]	68.5
C-N	[CH2]C=CSC + O=[N+][O-]	42.9

**CSCC=CBr**

bond	radicals formed	bond dissociation enthalpy (kcal/mol)
C-H	CSCC=[C]Br + hydrogen atom, [H]	108.8
C-H	CSC[C]=CBr + hydrogen atom, [H]	107.6
C-H	[CH2]SCC=CBr + hydrogen atom, [H]	95.1
C-C	[CH2]SC + [CH]=CBr	93.9
C-H	CS[CH]C=CBr + hydrogen atom, [H]	81.3
C-Br	[CH]=CCSC + bromine atom, [Br]	81.2
C-S	methyl radical, [CH3] + [S]CC=CBr	75.4
C-S	C[S] + [CH2]C=CBr	58.5

**CSCC=CC(=O)O**

bond	radicals formed	bond dissociation enthalpy (kcal/mol)
C-H	CSCC=[C]C(=O)O + hydrogen atom, [H]	112.2
O-H	CSCC=CC([O])=O + hydrogen atom, [H]	109.7
C-H	CSC[C]=CC(=O)O + hydrogen atom, [H]	109.3
C-O	CSCC=C[C]=O + hydroxyl radical, [OH]	108.6
C-C	[CH]=CCSC + O=[C]O	105.3
C-C	[CH2]SC + [CH]=CC(=O)O	95.9
C-H	[CH2]SCC=CC(=O)O + hydrogen atom, [H]	94.4
C-H	CS[CH]C=CC(=O)O + hydrogen atom, [H]	79.1
C-S	methyl radical, [CH3] + O=C(O)C=CC[S]	75.2
C-S	C[S] + [CH2]C=CC(=O)O	57.1

**CSCC=CC(F)(F)F**

bond	radicals formed	bond dissociation enthalpy (kcal/mol)
C-F	CSCC=C[C](F)F + fluorine atom, [F]	116.3
C-H	CSCC=[C]C(F)(F)F + hydrogen atom, [H]	113.9
C-H	CSC[C]=CC(F)(F)F + hydrogen atom, [H]	111.2
C-C	[CH]=CCSC + F[C](F)F	109.9
C-C	[CH2]SC + [CH]=CC(F)(F)F	96.2
C-H	[CH2]SCC=CC(F)(F)F + hydrogen atom, [H]	94.5
C-H	CS[CH]C=CC(F)(F)F + hydrogen atom, [H]	81.3
C-S	methyl radical, [CH3] + FC(F)(F)C=CC[S]	75.3
C-S	C[S] + [CH2]C=CC(F)(F)F	59.6

**CSCC=CC1CC1**

bond	radicals formed	bond dissociation enthalpy (kcal/mol)
C-C	[CH]=CCSC + [CH]1CC1	110.7
C-H	CSC[C]=CC1CC1 + hydrogen atom, [H]	109.7
C-H	CSCC=CC1[CH]C1 + hydrogen atom, [H]	108.5
C-H	CSCC=[C]C1CC1 + hydrogen atom, [H]	107.3
C-H	CSCC=C[C]1CC1 + hydrogen atom, [H]	94.8
C-H	[CH2]SCC=CC1CC1 + hydrogen atom, [H]	94.1
C-C	[CH2]SC + [CH]=CC1CC1	94.0
C-H	CS[CH]C=CC1CC1 + hydrogen atom, [H]	82.1
C-S	methyl radical, [CH3] + [S]CC=CC1CC1	73.9
C-S	C[S] + [CH2]C=CC1CC1	57.8